Calculated bond lengths and angles of NS(=O)(=O)[C@@H]1CC[C@@H]2CC[C@@H]3NCO[C@H]3NC[C@H]21 (isolated molecules, atoms numbered as in the SMILES, hydrogens last)

bond     length (Å)
N1-S2    1.650
S2=O3    1.430
S2=O4    1.432
S2-C5    1.779
C5-C6    1.533
C6-C7    1.527
C7-C8    1.539
C8-C9    1.528
C9-C10   1.531
C10-C11  1.521
C11-N12  1.462
N12-C13  1.442
C13-O14  1.429
O14-C15  1.426
C15-N16  1.433
N16-C17  1.450
C17-C18  1.542
C18-C5   1.536
C18-C8   1.546
C15-C11  1.550
N1-H19   1.010
N1-H20   1.010
C5-H21   1.091
C6-H22   1.092
C6-H23   1.088
C7-H24   1.089
C7-H25   1.089
C8-H26   1.094
C9-H27   1.092
C9-H28   1.093
C10-H29  1.094
C10-H30  1.091
C11-H31  1.097
N12-H32  1.015
C13-H33  1.093
C13-H34  1.087
C15-H35  1.096
N16-H36  1.009
C17-H37  1.093
C17-H38  1.093
C18-H39  1.090

angle      value (degrees)
N1-S2-O3   108.3
N1-S2-O4   106.7
N1-S2-C5   102.2
O3-S2-O4   121.1
O3-S2-C5   107.8
O4-S2-C5   109.2
S2-C5-C6   110.6
S2-C5-C18  112.1
C6-C5-C18  105.2
C5-C6-C7   104.0
C6-C7-C8   105.0
C7-C8-C9   112.1
C7-C8-C18  106.3
C9-C8-C18  114.4